Tautomers, computed (isolated molecules, 298.15 K, machine-learned potential, ±0.5 kcal/mol):

tautomer A	tautomer B	ΔH (A to B) (kcal/mol)	ΔG (A to B) (kcal/mol)	B at equilibrium (%)
COS(=O)(=O)OC=C(C)O	COS(=O)(=O)OCC(C)=O	-8.8	-9.0	>99
C=C(O)COS(=O)(=O)OC	COS(=O)(=O)OCC(C)=O	-10.5	-11.4	>99
COS(=O)(=O)OCC=C(O)O	COS(=O)(=O)OCCC(=O)O	-20.6	-21.1	>99
COS(=O)(=O)OC=[N+]([O-])O	COS(=O)(=O)OC[N+](=O)[O-]	-14.8	-14.3	>99
C=C(O)OCOS(C)(=O)=O	CC(=O)OCOS(C)(=O)=O	-24.2	-25.3	>99
COC(O)=COS(C)(=O)=O	COC(=O)COS(C)(=O)=O	-25.0	-25.5	>99
CS(=O)(=O)OC=C(N)O	CS(=O)(=O)OCC(N)=O	-22.0	-22.4	>99
CS(=O)(=O)OCC(=N)O	CS(=O)(=O)OCC(N)=O	-13.2	-13.6	>99